Proton affinities of NCc1cocc1CO, computed (gas phase, 298.15 K, machine-learned potential, ±0.5 kcal/mol):

ion formed: atom; proton affinity (kcal/mol)
[NH3+]Cc1cocc1CO: N; 227.8